Bond strengths, computed (isolated molecules, 298.15 K, machine-learned potential, ±0.02 eV)

COc1csc(C#N)n1

bond  radicals formed           bond dissociation enthalpy (eV)
C-O   [CH3] + N#Cc1nc([O])cs1   2.848
C-H   [CH2]Oc1csc(C#N)n1 + [H]  4.294
C-O   C[O] + N#Cc1n[c]cs1       4.606
C-H   COc1[c]sc(C#N)n1 + [H]    5.226
C-C   COc1cs[c]n1 + [C]#N       5.596

CCS(=O)(=O)O

bond  radicals formed          bond dissociation enthalpy (eV)
C-S   [CH2]C + O=[S](=O)O      3.428
O-S   CC[S](=O)=O + [OH]       3.907
C-C   [CH3] + [CH2]S(=O)(=O)O  4.065
C-H   C[CH]S(=O)(=O)O + [H]    4.364
C-H   [CH2]CS(=O)(=O)O + [H]   4.431
O-H   CCS([O])(=O)=O + [H]     4.687

CC(=O)C(O)C(F)(F)F

bond  radicals formed               bond dissociation enthalpy (eV)
C-C   CC(=O)[CH]O + F[C](F)F        3.371
C-C   C[C]=O + O[CH]C(F)(F)F        3.462
C-H   CC(=O)[C](O)C(F)(F)F + [H]    3.678
C-C   [CH3] + O=[C]C(O)C(F)(F)F     3.877
C-O   CC(=O)[CH]C(F)(F)F + [OH]     4.023
C-H   [CH2]C(=O)C(O)C(F)(F)F + [H]  4.166
O-H   CC(=O)C([O])C(F)(F)F + [H]    4.762
C-F   CC(=O)C(O)[C](F)F + [F]       5.476

CCc1coc(Cl)n1

bond  radicals formed           bond dissociation enthalpy (eV)
C-C   [CH3] + [CH2]c1coc(Cl)n1  3.432
C-H   C[CH]c1coc(Cl)n1 + [H]    3.832
C-Cl  CCc1co[c]n1 + [Cl]        4.308
C-H   [CH2]Cc1coc(Cl)n1 + [H]   4.445
C-C   [CH2]C + Clc1n[c]co1      4.830
C-H   CCc1[c]oc(Cl)n1 + [H]     5.280

O=[N+]([O-])CN=CCBr

bond  radicals formed                bond dissociation enthalpy (eV)
C-N   O=[N+][O-] + [CH2]N=CCBr       1.983
C-Br  [CH2]C=NC[N+](=O)[O-] + [Br]   2.535
C-N   [CH2][N+](=O)[O-] + [N]=CCBr   3.225
C-H   O=[N+]([O-])[CH]N=CCBr + [H]   3.728
C-H   O=[N+]([O-])CN=C[CH]Br + [H]   3.846
C-C   [CH]=NC[N+](=O)[O-] + [CH2]Br  3.923
C-H   O=[N+]([O-])CN=[C]CBr + [H]    4.345

NC1CCCC(S)O1

bond  radicals formed        bond dissociation enthalpy (eV)
C-S   NC1CCC[CH]O1 + [SH]    3.140
S-H   NC1CCCC([S])O1 + [H]   3.824
C-N   [NH2] + SC1CCC[CH]O1   3.941
C-H   NC1CCC[C](S)O1 + [H]   4.008
C-H   N[C]1CCCC(S)O1 + [H]   4.110
C-H   NC1CC[CH]C(S)O1 + [H]  4.287
C-H   NC1C[CH]CC(S)O1 + [H]  4.293
C-H   NC1[CH]CCC(S)O1 + [H]  4.402
N-H   [NH]C1CCCC(S)O1 + [H]  4.451